# Proton affinities (calculated, isolated molecules, 298.15 K, from a machine-learned potential, ±0.5 kcal/mol)

## O=CC=CC(O)CF

| ion formed | atom | proton affinity (kcal/mol) |
| --- | --- | --- |
| OC(C=CC=[OH+])CF | O | 196.2 |

## O=CC=CC(O)Cl

| ion formed | atom | proton affinity (kcal/mol) |
| --- | --- | --- |
| OC(Cl)C=CC=[OH+] | O | 196.5 |

## O=CC=CC(O)O

| ion formed | atom | proton affinity (kcal/mol) |
| --- | --- | --- |
| OC(O)C=CC=[OH+] | O | 199.6 |

## O=CC=CC(O)[SiH3]

| ion formed | atom | proton affinity (kcal/mol) |
| --- | --- | --- |
| OC([SiH3])C=CC=[OH+] | O | 204.7 |

## O=CC=CC(O)c1ccc(Cl)cc1

| ion formed | atom | proton affinity (kcal/mol) |
| --- | --- | --- |
| OC(C=CC=[OH+])c1ccc(Cl)cc1 | O | 201.2 |

## O=CC=CC(O)c1ccc(F)cc1

| ion formed | atom | proton affinity (kcal/mol) |
| --- | --- | --- |
| OC(C=CC=[OH+])c1ccc(F)cc1 | O | 206.2 |

## O=[N+]([O-])C=CC(O)Cc1ccccc1

| ion formed | atom | proton affinity (kcal/mol) |
| --- | --- | --- |
| O=[N+]([O-])C=CC([OH2+])Cc1ccccc1 | O | 198.7 |